**Electron affinities of radicals (computed, gas phase, 298.15 K, ±2 kJ/mol)**

radical	anion	electron affinity (kJ/mol)
COC(=O)[CH]NC(=O)C(N)C(N)=O	COC(=O)[CH-]NC(=O)C(N)C(N)=O	179
COC(=O)C[N]C(=O)C(N)C(N)=O	COC(=O)C[N-]C(=O)C(N)C(N)=O	344
COC(=O)CNC(=O)[C](N)C(N)=O	COC(=O)CNC(=O)[C-](N)C(N)=O	191
COC(=O)CNC(=O)C([NH])C(N)=O	COC(=O)CNC(=O)C([NH-])C(N)=O	183
COC(=O)CNC(=O)C(N)C([NH])=O	COC(=O)CNC(=O)C(N)C([NH-])=O	338
COC(=O)[CH]NC(=O)C(N)C1CC1	COC(=O)[CH-]NC(=O)C(N)C1CC1	144
COC(=O)C[N]C(=O)C(N)C1CC1	COC(=O)C[N-]C(=O)C(N)C1CC1	300
COC(=O)CNC(=O)[C](N)C1CC1	COC(=O)CNC(=O)[C-](N)C1CC1	94
COC(=O)CNC(=O)C([NH])C1CC1	COC(=O)CNC(=O)C([NH-])C1CC1	158
COC(=O)[CH]NC(=O)C(N)Cl	COC(=O)[CH-]NC(=O)C(N)Cl	188
COC(=O)C[N]C(=O)C(N)Cl	COC(=O)C[N-]C(=O)C(N)Cl	329
COC(=O)CNC(=O)[C](N)Cl	COC(=O)CNC(=O)[C-](N)Cl	128